## Computed torsional profiles of c1csc(-c2ccn[nH]2)c1 (isolated molecules, the rest relaxed at each angle, atoms numbered as in the SMILES, hydrogens last, ±0.1 kcal/mol)

S3-C4-C5-C6 angle (degrees): relative energy (kcal/mol)
- 0: 0.3
- 60: 0.7
- 120: 0.8
- 180: 0.4
- 240: 0.8
- 300: 0.7